Bond dissociation enthalpies, computed (isolated molecules, 298.15 K, ±2 kJ/mol)

C=CC1CCC(c2ccccc2)C(S)C1:

bond  radicals formed                    bond dissociation enthalpy (kJ/mol)
C-C   [CH]=C + SC1C[CH]CCC1c1ccccc1      418
C-C   C=CC1CC[CH]C(S)C1 + [c]1ccccc1     422
C-S   C=CC1C[CH]C(c2ccccc2)CC1 + [SH]    309
C-H   [CH]=CC1CCC(c2ccccc2)C(S)C1 + [H]  466
C-H   C=[C]C1CCC(c2ccccc2)C(S)C1 + [H]   447
C-H   C=C[C]1CCC(c2ccccc2)C(S)C1 + [H]   350
C-H   C=CC1[CH]CC(c2ccccc2)C(S)C1 + [H]  413
C-H   C=CC1C[CH]C(c2ccccc2)C(S)C1 + [H]  410
C-H   C=CC1CC[C](c2ccccc2)C(S)C1 + [H]   366
C-H   C=CC1CCC(c2[c]cccc2)C(S)C1 + [H]   464
C-H   C=CC1CCC(c2c[c]ccc2)C(S)C1 + [H]   471
C-H   C=CC1CCC(c2cc[c]cc2)C(S)C1 + [H]   468
C-H   C=CC1CCC(c2ccccc2)[C](S)C1 + [H]   383
S-H   C=CC1CCC(c2ccccc2)C([S])C1 + [H]   366
C-H   C=CC1[CH]C(S)C(c2ccccc2)CC1 + [H]  413

CC(=O)C1CC(C(=O)O)CCC1S(C)(=O)=O:

bond  radicals formed                             bond dissociation enthalpy (kJ/mol)
C-C   [CH3] + CS(=O)(=O)C1CCC(C(=O)O)CC1[C]=O     362
C-C   C[C]=O + CS(=O)(=O)C1[CH]CC(C(=O)O)CC1      347
C-C   CC(=O)C1C[CH]CCC1S(C)(=O)=O + O=[C]O        379
C-O   CC(=O)C1CC([C]=O)CCC1S(C)(=O)=O + [OH]      456
C-S   CC(=O)C1[CH]CCC(C(=O)O)C1 + C[S](=O)=O      301
C-S   CC(=O)C1CC(C(=O)O)CCC1[S](=O)=O + [CH3]     299
C-H   [CH2]C(=O)C1CC(C(=O)O)CCC1S(C)(=O)=O + [H]  402
C-H   CC(=O)[C]1CC(C(=O)O)CCC1S(C)(=O)=O + [H]    361
C-H   CC(=O)C1[CH]C(C(=O)O)CCC1S(C)(=O)=O + [H]   416
C-H   CC(=O)C1C[C](C(=O)O)CCC1S(C)(=O)=O + [H]    382
O-H   CC(=O)C1CC(C([O])=O)CCC1S(C)(=O)=O + [H]    455
C-H   CC(=O)C1CC(C(=O)O)[CH]CC1S(C)(=O)=O + [H]   419
C-H   CC(=O)C1CC(C(=O)O)C[CH]C1S(C)(=O)=O + [H]   414
C-H   CC(=O)C1CC(C(=O)O)CC[C]1S(C)(=O)=O + [H]    403
C-H   [CH2]S(=O)(=O)C1CCC(C(=O)O)CC1C(C)=O + [H]  439

CC(=O)C1CC(F)CCC1C(N)=O:

bond  radicals formed                    bond dissociation enthalpy (kJ/mol)
C-C   [CH3] + NC(=O)C1CCC(F)CC1[C]=O     360
C-C   C[C]=O + NC(=O)C1[CH]CC(F)CC1      355
C-F   CC(=O)C1C[CH]CCC1C(N)=O + [F]      481
C-C   CC(=O)C1[CH]CCC(F)C1 + N[C]=O      370
C-N   CC(=O)C1CC(F)CCC1[C]=O + [NH2]     417
C-H   [CH2]C(=O)C1CC(F)CCC1C(N)=O + [H]  402
C-H   CC(=O)[C]1CC(F)CCC1C(N)=O + [H]    366
C-H   CC(=O)C1[CH]C(F)CCC1C(N)=O + [H]   422
C-H   CC(=O)C1C[C](F)CCC1C(N)=O + [H]    413
C-H   CC(=O)C1CC(F)[CH]CC1C(N)=O + [H]   418
C-H   CC(=O)C1CC(F)C[CH]C1C(N)=O + [H]   416
C-H   CC(=O)C1CC(F)CC[C]1C(N)=O + [H]    392
N-H   CC(=O)C1CC(F)CCC1C([NH])=O + [H]   469

CC(=O)C1CCC(C#N)C(C)C1:

bond  radicals formed                   bond dissociation enthalpy (kJ/mol)
C-C   [CH3] + CC1CC([C]=O)CCC1C#N       351
C-C   C[C]=O + CC1C[CH]CCC1C#N          343
C-C   CC(=O)C1CC[CH]C(C)C1 + [C]#N      506
C-C   CC(=O)C1C[CH]C(C#N)CC1 + [CH3]    379
C-H   [CH2]C(=O)C1CCC(C#N)C(C)C1 + [H]  402
C-H   CC(=O)[C]1CCC(C#N)C(C)C1 + [H]    372
C-H   CC(=O)C1[CH]CC(C#N)C(C)C1 + [H]   414
C-H   CC(=O)C1C[CH]C(C#N)C(C)C1 + [H]   418
C-H   CC(=O)C1CC[C](C#N)C(C)C1 + [H]    382
C-H   C[C]1CC(C(C)=O)CCC1C#N + [H]      412
C-H   [CH2]C1CC(C(C)=O)CCC1C#N + [H]    428
C-H   CC(=O)C1[CH]C(C)C(C#N)CC1 + [H]   416

CC(=O)C1CCC(C#N)CC1C(N)=O:

bond  radicals formed                      bond dissociation enthalpy (kJ/mol)
C-C   [CH3] + N#CC1CCC([C]=O)C(C(N)=O)C1   359
C-C   C[C]=O + N#CC1CC[CH]C(C(N)=O)C1      354
C-C   CC(=O)C1CC[CH]CC1C(N)=O + [C]#N      502
C-C   CC(=O)C1[CH]CC(C#N)CC1 + N[C]=O      373
C-N   CC(=O)C1CCC(C#N)CC1[C]=O + [NH2]     422
C-H   [CH2]C(=O)C1CCC(C#N)CC1C(N)=O + [H]  402
C-H   CC(=O)[C]1CCC(C#N)CC1C(N)=O + [H]    368
C-H   CC(=O)C1[CH]CC(C#N)CC1C(N)=O + [H]   419
C-H   CC(=O)C1C[CH]C(C#N)CC1C(N)=O + [H]   422
C-H   CC(=O)C1CC[C](C#N)CC1C(N)=O + [H]    380
C-H   CC(=O)C1CCC(C#N)[CH]C1C(N)=O + [H]   421
C-H   CC(=O)C1CCC(C#N)C[C]1C(N)=O + [H]    390
N-H   CC(=O)C1CCC(C#N)CC1C([NH])=O + [H]   473

CC(=O)C1CCC(C(=O)O)CC1N(C)C:

bond  radicals formed                        bond dissociation enthalpy (kJ/mol)
C-C   [CH3] + CN(C)C1CC(C(=O)O)CCC1[C]=O     358
C-C   C[C]=O + CN(C)C1[CH]CCC(C(=O)O)C1      349
C-C   CC(=O)C1CC[CH]CC1N(C)C + O=[C]O        385
C-O   CC(=O)C1CCC([C]=O)CC1N(C)C + [OH]      457
C-N   CC(=O)C1[CH]CC(C(=O)O)CC1 + C[N]C      331
C-N   C[N]C1CC(C(=O)O)CCC1C(C)=O + [CH3]     321
C-H   [CH2]C(=O)C1CCC(C(=O)O)CC1N(C)C + [H]  403
C-H   CC(=O)[C]1CCC(C(=O)O)CC1N(C)C + [H]    391
C-H   CC(=O)C1[CH]CC(C(=O)O)CC1N(C)C + [H]   417
C-H   CC(=O)C1C[CH]C(C(=O)O)CC1N(C)C + [H]   417
C-H   CC(=O)C1CC[C](C(=O)O)CC1N(C)C + [H]    389
O-H   CC(=O)C1CCC(C([O])=O)CC1N(C)C + [H]    458
C-H   CC(=O)C1CCC(C(=O)O)[CH]C1N(C)C + [H]   417
C-H   CC(=O)C1CCC(C(=O)O)C[C]1N(C)C + [H]    387
C-H   [CH2]N(C)C1CC(C(=O)O)CCC1C(C)=O + [H]  385